## Computed geometry (gas phase, Å, at the energy minimum)

### CCO[C@H]1C[C@H](Cl)O[C@@]2(F)CCN[C@@H]3CCC[C@]3(C(=O)OC)[C@H]12, C16H25ClFNO4

Rotational constants (GHz): 0.327, 0.241, 0.169

48
C16H25ClFNO4
C -0.3829 1.6830 3.7411
C 0.7113 0.9100 3.0463
O 0.1073 0.0845 2.0650
C 1.0378 -0.5871 1.2393
C 1.5629 -1.8340 1.9277
C 2.4522 -2.6236 0.9981
Cl 4.0668 -1.8135 0.8606
O 1.8728 -2.8544 -0.2467
C 1.2547 -1.7981 -0.9387
F 2.2671 -0.9668 -1.4126
C 0.5526 -2.4601 -2.1092
C 0.4596 -1.5812 -3.3551
N 0.1494 -0.1806 -3.1378
C -0.8963 0.1122 -2.1766
C -1.3863 1.5397 -2.4261
C -0.3208 2.4268 -1.7551
C 0.3662 1.5330 -0.6957
C -0.4267 0.2138 -0.6756
C -1.7298 0.3373 0.1171
O -2.4897 -0.5869 0.2771
O -1.9948 1.5762 0.5540
C -3.2328 1.6911 1.2611
C 0.3116 -0.9931 -0.0413
H -1.1000 0.9993 4.1924
H 0.0388 2.3107 4.5248
H -0.9067 2.3161 3.0277
H 1.2690 0.3018 3.7654
H 1.4223 1.5893 2.5625
H 1.8693 0.0844 0.9982
H 2.1156 -1.5929 2.8332
H 0.7080 -2.4591 2.1954
H 2.6841 -3.6072 1.3900
H -0.4401 -2.7558 -1.7693
H 1.0978 -3.3724 -2.3497
H 1.4046 -1.6167 -3.8941
H -0.2976 -2.0117 -4.0139
H 0.9940 0.3207 -2.9036
H -1.6896 -0.6281 -2.2896
H -1.4836 1.7202 -3.4934
H -2.3591 1.6965 -1.9613
H -0.7687 3.3072 -1.3007
H 0.4052 2.7733 -2.4895
H 1.3972 1.3209 -0.9790
H 0.3855 1.9969 0.2865
H -3.3101 2.7344 1.5474
H -4.0641 1.4055 0.6208
H -3.2226 1.0492 2.1385
H -0.4615 -1.7106 0.2445

### CCO[C@H]1C[C@H](F)CC[C@@H]1[C@@H](CC)c1ccc(N)cc1, C17H26FNO

Rotational constants (GHz): 0.470, 0.194, 0.167

46
C17H26FNO
C -1.7380 -3.4282 2.6733
C -1.4740 -1.9609 2.9066
O -0.5054 -1.5365 1.9671
C -0.2151 -0.1494 2.0311
C 0.7687 0.1407 3.1616
C 1.1859 1.5955 3.1970
F 0.0629 2.3627 3.5427
C 1.6981 2.0766 1.8578
C 0.7067 1.7701 0.7417
C 0.3674 0.2808 0.6880
C -0.5366 -0.1047 -0.5036
C -1.8738 0.6366 -0.5208
C -2.8417 0.0612 -1.5463
C 0.2356 0.0149 -1.8001
C 1.0250 -1.0542 -2.2270
C 1.7917 -0.9846 -3.3817
C 1.7901 0.1729 -4.1610
N 2.6060 0.2734 -5.2941
C 1.0041 1.2479 -3.7490
C 0.2434 1.1652 -2.5884
H -0.8231 -4.0031 2.8031
H -2.1054 -3.5899 1.6615
H -2.4828 -3.7954 3.3779
H -1.1210 -1.7946 3.9295
H -2.3918 -1.3757 2.7743
H -1.1435 0.4031 2.2191
H 0.3393 -0.1300 4.1263
H 1.6578 -0.4755 3.0067
H 1.9217 1.7668 3.9835
H 2.6470 1.5708 1.6607
H 1.9033 3.1458 1.9165
H -0.2045 2.3491 0.9071
H 1.1210 2.0869 -0.2157
H 1.3037 -0.2772 0.5614
H -0.7616 -1.1653 -0.3691
H -1.7209 1.7000 -0.7141
H -2.3275 0.5743 0.4702
H -2.4277 0.1167 -2.5525
H -3.7891 0.5990 -1.5399
H -3.0485 -0.9878 -1.3305
H 1.0365 -1.9651 -1.6403
H 2.3952 -1.8316 -3.6831
H 2.8140 -0.6120 -5.7253
H 2.2756 0.9354 -5.9766
H 0.9894 2.1560 -4.3386
H -0.3581 2.0192 -2.3070

### CCO[C@H]1C[C@@H](F)CC[C@H]1[C@H](CC)c1ccc(N)cc1, C17H26FNO

Rotational constants (GHz): 0.480, 0.230, 0.192

46
C17H26FNO
C 3.2712 1.6467 -1.0884
C 1.9098 2.0455 -0.5720
O 0.9689 1.1224 -1.0792
C -0.3366 1.2751 -0.5489
C -1.0514 2.5259 -1.0606
C -1.4002 2.4818 -2.5340
F -0.2312 2.6243 -3.2877
C -2.0781 1.1867 -2.9245
C -1.3127 -0.0363 -2.4317
C -1.1058 0.0051 -0.9163
C -0.3986 -1.2561 -0.3788
C -1.2499 -2.5172 -0.5639
C -0.5336 -3.7832 -0.1138
C 0.0086 -1.0776 1.0660
C 1.3495 -0.9630 1.4250
C 1.7366 -0.7586 2.7442
C 0.7802 -0.6619 3.7542
N 1.1570 -0.3902 5.0751
C -0.5673 -0.7763 3.4072
C -0.9400 -0.9822 2.0856
H 3.2759 1.6588 -2.1765
H 4.0318 2.3382 -0.7283
H 3.5264 0.6429 -0.7527
H 1.6681 3.0610 -0.9000
H 1.8852 2.0268 0.5248
H -0.2636 1.3495 0.5430
H -0.4638 3.4204 -0.8544
H -1.9853 2.6273 -0.5002
H -2.0288 3.3350 -2.7953
H -2.1947 1.1635 -4.0083
H -3.0823 1.1934 -2.4899
H -1.8578 -0.9335 -2.7211
H -0.3351 -0.0757 -2.9156
H -2.0877 0.0787 -0.4295
H 0.5191 -1.3790 -0.9602
H -1.5223 -2.6195 -1.6144
H -2.1871 -2.4056 -0.0107
H -0.2977 -3.7465 0.9489
H -1.1458 -4.6656 -0.2960
H 0.4041 -3.9072 -0.6573
H 2.1058 -1.0256 0.6530
H 2.7871 -0.6684 2.9921
H 2.0910 -0.6907 5.3004
H 0.5000 -0.7216 5.7622
H -1.3245 -0.6997 4.1775
H -1.9941 -1.0679 1.8508

### CCO[C@H]1C[C@@H](F)CC[C@@H]1[C@H](CC)c1ccc(N)cc1, C17H26FNO

Rotational constants (GHz): 0.390, 0.221, 0.198

46
C17H26FNO
C -0.1904 -1.8619 -3.8245
C -1.0699 -1.1001 -2.8619
O -0.2721 -0.0902 -2.2710
C -0.8791 0.6563 -1.2247
C -2.1075 1.4271 -1.7010
C -2.6062 2.3355 -0.6001
F -3.7466 3.0050 -1.0448
C -2.9376 1.5556 0.6499
C -1.7148 0.7665 1.1113
C -1.2011 -0.1761 0.0209
C -0.0044 -1.0468 0.4591
C -0.4185 -2.0715 1.5173
C 0.6633 -3.1083 1.7862
C 1.1996 -0.2219 0.8630
C 2.1770 0.0976 -0.0811
C 3.2809 0.8738 0.2464
C 3.4462 1.3583 1.5439
N 4.5870 2.0872 1.8968
C 2.4812 1.0386 2.4994
C 1.3797 0.2639 2.1589
H -0.7604 -2.6489 -4.3163
H 0.2069 -1.1917 -4.5841
H 0.6455 -2.3162 -3.2952
H -1.4674 -1.7761 -2.0981
H -1.9193 -0.6589 -3.3912
H -0.1043 1.3769 -0.9482
H -2.9165 0.7409 -1.9610
H -1.8565 2.0101 -2.5873
H -1.8634 3.1065 -0.3779
H -3.2776 2.2371 1.4295
H -3.7620 0.8760 0.4205
H -1.9680 0.2001 2.0077
H -0.9169 1.4598 1.3912
H -2.0201 -0.8620 -0.2265
H 0.2951 -1.6135 -0.4274
H -0.6881 -1.5739 2.4507
H -1.3257 -2.5729 1.1690
H 0.9127 -3.6488 0.8722
H 1.5756 -2.6379 2.1510
H 0.3370 -3.8359 2.5283
H 2.0601 -0.2596 -1.0964
H 4.0246 1.0997 -0.5072
H 4.4520 2.7036 2.6809
H 5.0156 2.5725 1.1262
H 2.5991 1.3906 3.5165
H 0.6554 0.0341 2.9292

### CCO[C@H]1C[C@H](F)CCN1, C7H14FNO

Rotational constants (GHz): 2.261, 0.794, 0.710

24
C7H14FNO
C -1.4849 -0.3539 2.9364
C -1.4583 0.4661 1.6706
O -0.1707 0.3263 1.0873
C -0.0322 1.0154 -0.1314
C 1.4556 0.9927 -0.4718
C 1.8975 -0.4060 -0.8361
F 3.2336 -0.3635 -1.2391
C 1.0535 -0.9643 -1.9569
C -0.4189 -0.9207 -1.5480
N -0.8773 0.4057 -1.1448
H -1.3373 -1.4080 2.7091
H -0.6972 -0.0349 3.6160
H -2.4449 -0.2395 3.4379
H -1.6384 1.5255 1.8870
H -2.2207 0.1336 0.9646
H -0.3714 2.0512 -0.0139
H 1.6317 1.6449 -1.3296
H 2.0322 1.3682 0.3721
H 1.8533 -1.0574 0.0372
H 1.3606 -1.9853 -2.1851
H 1.2131 -0.3562 -2.8508
H -1.0534 -1.2670 -2.3615
H -0.5806 -1.5943 -0.7049
H -0.9448 1.0215 -1.9442

### CCO[C@H]1C[C@H](F)Cc2c(/C=N\c3ncncc3NC)cncc21, C17H20FN5O

Rotational constants (GHz): 0.447, 0.131, 0.120

44
C17H20FN5O
C -5.3836 0.3903 -2.3331
C -4.0848 -0.1129 -2.9129
O -3.0982 -0.0373 -1.8982
C -1.8613 -0.6163 -2.2655
C -1.0612 0.2915 -3.1929
C 0.3229 -0.2711 -3.4244
F 0.1850 -1.5493 -3.9811
C 1.1132 -0.3877 -2.1419
C 0.2981 -0.8668 -0.9727
C 0.9325 -1.1781 0.2325
C 2.4090 -1.1666 0.3576
N 3.0926 -0.3771 1.0894
C 2.4323 0.6892 1.7269
N 1.8158 1.5969 0.9872
C 1.2847 2.6357 1.6451
N 1.3211 2.8430 2.9523
C 1.9544 1.9184 3.6868
C 2.5409 0.7899 3.1258
N 3.1508 -0.2201 3.8413
C 3.5539 0.0308 5.2093
C 0.1606 -1.5179 1.3382
N -1.1721 -1.5695 1.3190
C -1.7699 -1.2735 0.1656
C -1.0928 -0.9183 -1.0029
H -5.6830 -0.2221 -1.4850
H -5.2736 1.4183 -1.9943
H -6.1705 0.3540 -3.0850
H -4.1825 -1.1514 -3.2490
H -3.7945 0.4912 -3.7779
H -2.0543 -1.5622 -2.7871
H -0.9725 1.2768 -2.7298
H -1.5721 0.4063 -4.1477
H 0.8729 0.3215 -4.1547
H 1.5193 0.5947 -1.8824
H 1.9686 -1.0432 -2.3152
H 2.9662 -1.9240 -0.1904
H 0.7792 3.3777 1.0430
H 1.9886 2.0920 4.7538
H 3.8086 -0.7427 3.2838
H 2.6762 0.1431 5.8442
H 4.1719 0.9282 5.3128
H 4.1161 -0.8266 5.5674
H 0.6420 -1.7565 2.2801
H -2.8503 -1.2983 0.1620